Electron affinities of radicals (computed, gas phase, 298.15 K, from a machine-learned potential, ±0.4 kcal/mol):

radical: anion, electron affinity (kcal/mol)
- CC(S)C[S]: CC(S)C[S-], 56.0
- CC([S])CS: CC([S-])CS, 57.4
- NCC[N]S(=O)(=O)c1cccc(Br)c1: NCC[N-]S(=O)(=O)c1cccc(Br)c1, 79.3